## Heats of reaction, computed (isolated molecules, 298.15 K, ±3 kJ/mol)

reaction: type; reaction enthalpy (kJ/mol); Gibbs energy of reaction (kJ/mol)
- COC1CCCC1C#N + chlorine, ClCl -> COC1C(Cl)CCC1C#N + hydrogen chloride, Cl: chlorination of a saturated carbon; -122.2; -120.0
- COC1CCCC1C(=O)N=[N+]=[N-] + chlorine, ClCl -> COC1CCCC1(Cl)C(=O)N=[N+]=[N-] + hydrogen chloride, Cl: chlorination of a saturated carbon; -117.6; -116.0
- COC1CCCC1C(=O)O + chlorine, ClCl -> COC1CC(Cl)CC1C(=O)O + hydrogen chloride, Cl: chlorination of a saturated carbon; -126.7; -124.5